Bond lengths and angles (calculated, isolated molecules, atoms numbered as in the SMILES, hydrogens last):

**CC(=O)C[C@H]1N[C@@H]1NC(C)=O**

bond,length (Å)
C1-C2,1.501
C2=O3,1.215
C2-C4,1.513
C4-C5,1.515
C5-N6,1.472
N6-C7,1.450
C7-N8,1.424
N8-C9,1.357
C9-C10,1.507
C9=O11,1.221
C7-C5,1.478

angle,value (degrees)
C1-C2-O3,122.7
C1-C2-C4,117.1
O3-C2-C4,120.1
C2-C4-C5,110.7
C4-C5-N6,120.9
C4-C5-C7,121.7
N6-C5-C7,58.9
C5-N6-C7,60.8
N6-C7-N8,114.6
N6-C7-C5,60.4
N8-C7-C5,120.9
C7-N8-C9,120.1
N8-C9-C10,116.2
N8-C9-O11,121.4

**CC(=O)C[C@H]1N[C@@H]1OC(C)=O**

bond,length (Å)
C1-C2,1.501
C2=O3,1.215
C2-C4,1.513
C4-C5,1.515
C5-N6,1.475
N6-C7,1.433
C7-O8,1.409
O8-C9,1.350
C9-C10,1.498
C9=O11,1.205
C7-C5,1.470

angle,value (degrees)
C1-C2-O3,122.7
C1-C2-C4,117.0
O3-C2-C4,120.1
C2-C4-C5,110.7
C4-C5-N6,121.5
C4-C5-C7,121.9
N6-C5-C7,58.2
C5-N6-C7,60.7
N6-C7-O8,113.9
N6-C7-C5,61.1
O8-C7-C5,120.0
C7-O8-C9,113.5
O8-C9-C10,111.2
O8-C9-O11,123.2

**CC(=O)C[C@H]1N[C@H]1c1ccc(Cl)cc1**

bond,length (Å)
C1-C2,1.505
C2=O3,1.212
C2-C4,1.514
C4-C5,1.498
C5-N6,1.470
N6-C7,1.470
C7-C8,1.488
C8:C9,1.392
C9:C10,1.391
C10:C11,1.387
C11-Cl12,1.733
C11:C13,1.390
C13:C14,1.389
C7-C5,1.484
C14:C8,1.396

angle,value (degrees)
C1-C2-O3,122.1
C1-C2-C4,116.1
O3-C2-C4,121.7
C2-C4-C5,112.6
C4-C5-N6,115.9
C4-C5-C7,120.3
N6-C5-C7,59.7
C5-N6-C7,60.6
N6-C7-C8,117.2
N6-C7-C5,59.7
C8-C7-C5,121.2
C7-C8-C9,121.6
C7-C8-C14,119.3
C9-C8-C14,119.2